# Geometry (computed, gas phase, Å, at the energy minimum)

38
C12H19N3O3S
O -0.143 0.632 0.527
H 1.790 -4.018 1.450
C -1.861 1.920 -0.598
H -1.250 2.413 2.047
H -2.601 4.238 -3.346
C 1.579 -0.640 2.253
H 3.436 -4.020 0.825
H 3.050 -3.098 2.270
C 1.467 0.435 -2.133
H -0.883 -1.704 1.673
C -3.421 2.794 -1.947
N -3.152 1.961 -0.959
H 0.738 -0.089 2.661
H -4.447 2.861 -2.285
H 2.078 -2.564 -0.584
H -2.118 0.046 0.323
C -1.533 0.947 0.510
H -2.929 1.866 1.865
H 1.458 0.491 -3.219
H -1.733 0.818 2.648
O -1.047 -0.214 -2.129
H -0.371 -2.755 0.257
H 2.426 0.070 -1.773
O 0.612 -2.042 -2.110
C 2.341 -2.205 0.406
C 2.675 -3.400 1.294
C 1.215 -1.366 0.977
N -1.165 3.518 -2.077
H 2.387 0.069 2.068
C 0.224 -0.631 0.094
N -0.882 2.676 -1.083
S 0.222 -0.727 -1.689
H 3.225 -1.570 0.298
C -2.411 3.562 -2.526
H 1.201 1.394 -1.692
C -0.204 -1.865 0.846
C -1.888 1.550 1.857
H 1.917 -1.356 3.000
SMILES: CC[C@]1(C)C[C@]1(O[C@@H](C)c1nccnn1)S(C)(=O)=O

38
C12H19N3O3S
O 0.061 -0.235 -0.537
N -1.914 1.476 -1.223
C -4.455 0.612 -1.215
H -4.901 2.734 -1.351
C -1.159 -0.831 -0.968
C 1.920 -0.861 0.942
H 3.627 -0.991 2.204
H 1.068 2.270 1.675
C 2.737 -0.367 2.114
C 0.462 -0.494 0.764
H 3.069 0.660 1.961
C -2.257 0.199 -1.098
C 2.706 -0.979 -0.350
H 3.829 0.878 -0.197
C 3.168 0.367 -0.895
H -0.502 -0.759 -3.007
N -3.503 -0.296 -1.125
H 2.185 -0.408 3.046
H 0.630 -2.165 2.210
H -0.182 -2.301 -2.197
N -2.884 2.387 -1.320
H -0.244 2.272 0.435
H -1.497 -1.563 -0.234
H 2.102 -1.483 -1.103
O 0.021 0.214 3.267
H 3.714 0.236 -1.829
C -4.141 1.969 -1.292
H 3.568 -1.620 -0.149
H 0.697 -2.660 0.443
H -1.830 -1.900 -2.711
C 0.844 -1.889 1.187
H -0.585 2.797 2.115
C -0.903 -1.494 -2.310
H 2.310 1.009 -1.093
H -5.481 0.268 -1.230
O -1.841 0.318 1.645
S -0.445 0.495 1.940
C 0.007 2.135 1.486
SMILES: CC[C@]1(C)C[C@@]1(O[C@H](C)c1nccnn1)S(C)(=O)=O

46
C16H26N2O2
H -1.346 -1.703 3.546
C 1.440 -0.164 -0.776
H -0.755 3.087 -0.776
C 1.330 -1.173 1.438
H -1.372 -1.008 1.923
N -1.936 1.340 -0.844
C 2.632 -0.734 1.673
H -0.256 -1.190 -0.030
H 1.011 -3.895 1.635
H 1.905 -0.685 -3.331
H 4.342 0.307 0.902
H -0.467 -3.197 0.972
H 2.198 -2.775 3.578
O 1.694 0.234 -3.143
C -0.632 1.989 -0.807
C 0.208 1.648 -2.033
O -0.226 -0.758 -2.343
H -0.735 3.072 -3.337
C 0.123 -3.311 1.880
H -0.063 1.656 -4.176
H -0.499 -0.185 3.219
H -2.418 1.427 -4.049
C 0.752 -0.874 0.199
C -0.595 1.983 -3.286
H -0.470 -3.874 2.604
C 1.295 -2.190 3.758
H -0.986 -0.304 -2.751
H -3.673 1.186 0.303
C 3.331 -0.020 0.700
H 1.095 2.283 -2.013
C -2.711 1.697 0.328
H -2.176 1.382 1.222
H -3.615 1.231 -2.057
C 2.741 0.269 -0.522
H -2.892 2.781 0.398
C 0.517 -1.951 2.467
C 0.750 0.202 -2.079
C -2.641 1.719 -2.050
H 3.282 0.815 -1.282
H 0.672 -2.746 4.458
H -2.800 2.819 -2.072
H 1.581 -1.252 4.235
H 3.118 -0.942 2.614
H -0.123 1.690 0.108
N -1.879 1.279 -3.207
C -0.753 -1.162 2.806
SMILES: CN1CNC[C@H](C(O)(O)c2cccc(C(C)(C)C)c2)C1

26
C11H11NO3
O 3.288 0.971 0.647
C -1.455 0.179 0.535
H -2.602 -1.893 2.654
H 2.940 -1.221 -2.525
H 0.479 -1.331 -3.047
C 2.092 1.092 0.689
H 2.616 -1.856 -0.853
C -2.664 -0.010 -0.047
H 0.991 -0.696 0.594
H -3.013 0.463 -0.947
H 1.891 2.716 2.017
C 0.044 2.059 1.255
C -0.275 1.005 0.192
H -4.357 -1.335 0.637
O -0.726 2.780 1.829
C 0.780 -1.360 -2.012
H 0.152 -1.962 -1.372
H -0.509 1.556 -0.721
N 1.418 2.062 1.414
C 1.041 0.226 0.007
H 1.484 0.739 -2.073
O -1.350 -0.576 1.665
C 1.376 -0.114 -1.414
C 2.250 -1.297 -1.701
C -2.525 -1.251 1.796
C -3.365 -0.947 0.780
SMILES: O=C1NC(=O)[C@H](C2CC2)[C@H]1c1ccco1

46
C15H25N3OSSi
H -1.440 4.516 -2.745
H 1.400 2.760 -4.408
H 2.783 -0.433 3.649
H -0.369 4.086 -0.712
H -1.335 -0.321 -2.054
C -0.648 -0.143 0.743
H 0.886 4.398 -3.940
H 0.516 0.508 -0.973
C -0.965 1.997 -0.607
C 2.269 -3.565 3.192
C -0.288 -1.527 0.276
H -0.395 -0.019 1.794
N -0.765 -1.801 -0.943
C -1.261 3.448 -2.610
O -1.539 0.519 -2.503
H 1.686 -4.485 3.244
C -0.164 -1.915 3.975
H -3.174 3.259 -1.643
C -0.351 3.212 -1.360
N -0.545 -2.975 -1.526
H 0.315 -4.816 -1.391
H -3.093 2.410 -3.195
C 0.025 0.955 -0.110
Si 1.218 -2.093 2.732
H 1.734 0.339 2.463
H 1.300 -4.432 0.862
H -0.656 1.931 -3.786
N -0.597 2.945 -3.806
H 3.073 -0.670 1.926
C 0.713 -3.654 0.392
H 0.247 -1.786 4.978
H -0.789 -2.809 3.983
H 3.084 -3.717 2.483
H 2.714 -3.404 4.175
H -1.497 2.406 0.260
C -2.533 2.668 -2.299
C 0.171 -3.879 -0.870
C 2.294 -0.569 2.683
H -2.862 0.964 -0.987
C -2.050 1.434 -1.551
H -0.807 -1.060 3.767
H 0.812 1.443 0.467
H -1.733 -0.053 0.673
S 1.344 3.028 -1.991
C 0.492 -2.436 1.020
C 0.778 3.335 -3.729
SMILES: C[Si](C)(C)c1ccnnc1CC[C@H]1[C@H]2SCN[C@H]2C[C@H]1O

46
C15H25N3OSSi
C -0.894 -2.369 -1.952
C -1.177 2.641 2.646
C 2.212 -2.708 1.777
H 0.991 -1.091 -4.318
N 2.410 -1.520 2.327
C 1.608 -1.763 -0.348
H -1.315 -2.635 -2.923
H 1.441 -3.868 -3.719
H 2.221 0.713 -1.389
H -0.621 3.525 2.957
N 2.245 -0.438 1.568
H 0.184 1.753 -1.566
C -0.307 2.136 0.464
H 2.856 -3.545 -2.719
H -0.354 0.336 -0.693
H -1.422 -1.489 -1.583
H 1.526 -4.521 -2.091
O 1.096 1.943 2.492
C 0.274 1.226 -0.613
H 0.197 3.109 0.399
C -2.275 3.023 1.641
H -3.013 0.557 2.464
H -1.605 2.192 3.541
H 2.283 1.549 0.154
H 1.652 -3.878 0.078
C 1.770 -3.651 -2.701
H 2.377 -3.553 2.432
H -2.356 4.104 1.546
H -0.474 0.671 2.051
S -2.824 0.893 0.068
C -3.599 1.103 1.728
Si 0.944 -2.087 -2.098
C 1.739 0.797 -0.416
H 0.774 0.185 -3.126
C 1.872 -0.526 0.289
C 1.808 -2.875 0.454
N -3.584 2.510 2.028
C -0.181 1.722 1.938
H -4.292 2.965 1.465
H -4.610 0.708 1.699
H -1.101 -3.190 -1.263
C -1.806 2.396 0.286
H 1.651 1.163 2.317
H -2.008 3.044 -0.566
C 1.310 -0.739 -3.334
H 2.376 -0.519 -3.395
SMILES: C[Si](C)(C)c1ccnnc1CC[C@H]1[C@H]2SCN[C@H]2C[C@@H]1O